Isomers (computed, gas phase, 298.15 K, ±0.2 kcal/mol):

C8H14N2O3:

| isomer | ΔH relative to the lowest isomer listed (kcal/mol) |
| --- | --- |
| C[C@@H](O[C@@H]1C[C@@H]2CC[C@@H]2N1)[N+](=O)[O-] | 0.0 |
| C[C@@H](O[C@@H]1C[C@H]2CC[C@H]2N1)[N+](=O)[O-] | 1.4 |
| C[C@@H](O[C@@H]1C[C@H]2CC[C@@H]2N1)[N+](=O)[O-] | 23.6 |
| C[C@@H](O[C@@H]1C[C@@H]2CC[C@H]2N1)[N+](=O)[O-] | 24.9 |

C7H9NO3:

| isomer | ΔH relative to the lowest isomer listed (kcal/mol) |
| --- | --- |
| NC(=O)CC(=O)/C=C/CC=O | 0.0 |
| NC(=O)CC(=O)/C=C\CC=O | 0.6 |